Effects of one substituent, calculated (gas phase, 298.15 K, ±0.03 eV)

Bond dissociation enthalpy:

{"substituent": "methylsulfonyl", "molecule": "CS(=O)(=O)CCCCCC#N", "product": "[CH2]CCS(C)(=O)=O + [CH2]CC#N", "bond_dissociation_enthalpy_ev": 3.936}
{"substituent": "hydroxy", "molecule": "N#CCCCCCO", "product": "[CH2]CC#N + [CH2]CCO", "bond_dissociation_enthalpy_ev": 3.948}
{"substituent": "aminomethyl", "molecule": "N#CCCCCCCN", "product": "[CH2]CC#N + [CH2]CCCN", "bond_dissociation_enthalpy_ev": 3.932}
{"substituent": "cyclopropyl", "molecule": "N#CCCCCCC1CC1", "product": "[CH2]CC#N + [CH2]CCC1CC1", "bond_dissociation_enthalpy_ev": 3.936}
{"substituent": "fluoro", "molecule": "N#CCCCCCF", "product": "[CH2]CC#N + [CH2]CCF", "bond_dissociation_enthalpy_ev": 3.938}
{"substituent": "methylthio", "molecule": "CSCCCCCC#N", "product": "[CH2]CCSC + [CH2]CC#N", "bond_dissociation_enthalpy_ev": 3.931}
{"substituent": "benzyl", "molecule": "N#CCCCCCCc1ccccc1", "product": "[CH2]CC#N + [CH2]CCCc1ccccc1", "bond_dissociation_enthalpy_ev": 3.946}
{"substituent": "mercapto", "molecule": "N#CCCCCCS", "product": "[CH2]CC#N + [CH2]CCS", "bond_dissociation_enthalpy_ev": 3.924}

{"substituent": "4-fluorophenyl", "molecule": "NC(O)(Cc1ccc(F)cc1)C1CC1", "product": "N[C](Cc1ccc(F)cc1)C1CC1 + [OH]", "bond_dissociation_enthalpy_ev": 4.106}
{"substituent": "silyl", "molecule": "NC(O)(C[SiH3])C1CC1", "product": "N[C](C[SiH3])C1CC1 + [OH]", "bond_dissociation_enthalpy_ev": 4.031}
{"substituent": "H", "molecule": "CC(N)(O)C1CC1", "product": "C[C](N)C1CC1 + [OH]", "bond_dissociation_enthalpy_ev": 4.081}
{"substituent": "isopropenyl", "molecule": "C=C(C)CC(N)(O)C1CC1", "product": "C=C(C)C[C](N)C1CC1 + [OH]", "bond_dissociation_enthalpy_ev": 4.049}
{"substituent": "propynyl", "molecule": "CC#CCC(N)(O)C1CC1", "product": "CC#CC[C](N)C1CC1 + [OH]", "bond_dissociation_enthalpy_ev": 4.139}
{"substituent": "4-(trifluoromethyl)phenyl", "molecule": "NC(O)(Cc1ccc(C(F)(F)F)cc1)C1CC1", "product": "N[C](Cc1ccc(C(F)(F)F)cc1)C1CC1 + [OH]", "bond_dissociation_enthalpy_ev": 4.096}
{"substituent": "methyl", "molecule": "CCC(N)(O)C1CC1", "product": "CC[C](N)C1CC1 + [OH]", "bond_dissociation_enthalpy_ev": 4.088}

Proton affinity:

{"substituent": "cyclopropyl", "molecule": "Oc1ccc2ccc(C3CC3)cc2n1", "product": "Oc1ccc2ccc(C3CC3)cc2[nH+]1", "proton_affinity_ev": 9.842}
{"substituent": "mercapto", "molecule": "Oc1ccc2ccc(S)cc2n1", "product": "Oc1ccc2ccc(S)cc2[nH+]1", "proton_affinity_ev": 9.707}
{"substituent": "amino", "molecule": "Nc1ccc2ccc(O)nc2c1", "product": "Nc1ccc2ccc(O)[nH+]c2c1", "proton_affinity_ev": 10.002}
{"substituent": "hydroxy", "molecule": "Oc1ccc2ccc(O)nc2c1", "product": "Oc1ccc2ccc(O)[nH+]c2c1", "proton_affinity_ev": 9.765}
{"substituent": "hydroxymethyl", "molecule": "OCc1ccc2ccc(O)nc2c1", "product": "OCc1ccc2ccc(O)[nH+]c2c1", "proton_affinity_ev": 9.831}
{"substituent": "methoxycarbonyl", "molecule": "COC(=O)c1ccc2ccc(O)nc2c1", "product": "COC(=O)c1ccc2ccc(O)[nH+]c2c1", "proton_affinity_ev": 9.622}
{"substituent": "cyano", "molecule": "N#Cc1ccc2ccc(O)nc2c1", "product": "N#Cc1ccc2ccc(O)[nH+]c2c1", "proton_affinity_ev": 9.285}
{"substituent": "trifluoromethyl", "molecule": "Oc1ccc2ccc(C(F)(F)F)cc2n1", "product": "Oc1ccc2ccc(C(F)(F)F)cc2[nH+]1", "proton_affinity_ev": 9.402}